Enthalpies of homolysis of N#Cc1cccc(CCC(N)=O)c1, computed (gas phase, 298.15 K, some bonds left out, ±2 kJ/mol)

bond: radicals formed, enthalpy of homolysis (kJ/mol)
C-C: [CH2]c1cccc(C#N)c1 + [CH2]C(N)=O, 317.6
C-C: [CH2]Cc1cccc(C#N)c1 + N[C]=O, 371.9
C-H: N#Cc1cccc(C[CH]C(N)=O)c1 + [H] (hydrogen atom), 396.9
C-N: N#Cc1cccc(CC[C]=O)c1 + [NH2] (amino radical), 418.2
C-C: N#Cc1c[c]ccc1 + [CH2]CC(N)=O, 439.4
N-H: N#Cc1cccc(CCC([NH])=O)c1 + [H] (hydrogen atom), 471.7
C-H: N#Cc1cc[c]c(CCC(N)=O)c1 + [H] (hydrogen atom), 473.0
C-H: N#Cc1c[c]cc(CCC(N)=O)c1 + [H] (hydrogen atom), 473.6
C-H: N#Cc1[c]c(CCC(N)=O)ccc1 + [H] (hydrogen atom), 477.0
C-H: N#Cc1[c]ccc(CCC(N)=O)c1 + [H] (hydrogen atom), 479.6
C-C: [C]#N + NC(=O)CCc1c[c]ccc1, 561.5